Computed geometry (isolated molecules, Å, at the energy minimum):

21
C4H12O3SSi
H -1.9146 0.4874 -0.1733
H 2.8089 -1.6705 -0.9713
C -1.2541 -0.3564 -0.3624
H -1.5625 -1.1866 0.2777
H -0.9743 -2.2974 -2.3351
O 0.4973 1.2566 -0.5670
O 1.5801 1.2796 1.8032
H -0.6902 -0.0093 -3.0560
C 0.1682 0.0312 -0.0412
H -2.8711 -0.8485 -2.4936
C 2.3779 -0.8311 -0.4360
H -0.8009 1.4673 3.2921
H 1.1386 1.6591 0.0595
H -1.1329 1.9325 1.6008
H 2.7338 -0.8314 0.5941
H -1.8329 0.4210 2.2828
S 0.5102 0.2256 1.8186
Si -1.4325 -0.9097 -2.1591
O 0.9670 -1.0194 -0.5000
H 2.6677 0.1001 -0.9191
C -0.9841 1.1001 2.2852
SMILES: CO[C@@](O)(C[SiH3])[S@](C)=O

23
C7H12O3Si
H -2.5816 2.1454 1.2910
H -1.1857 2.8653 3.0881
Si -1.5216 1.7100 2.2315
H -2.3545 -2.1992 -0.0270
C 2.6074 -0.9485 -1.8274
C 2.6526 -1.5103 -0.5960
C 1.4500 -0.1033 -1.8360
H 3.3041 -1.1159 -2.6290
H 0.6447 0.5973 1.9217
H 1.0771 0.5088 -2.6362
H -1.6574 1.6162 -0.5938
O -1.2202 -0.6168 0.4842
H -2.0088 -1.0947 -1.3787
H 0.5826 2.0695 0.9596
H 3.3232 -2.2030 -0.1229
O 1.6117 -1.0781 0.1669
O -0.9077 1.1575 -0.9855
C -1.5970 -1.5774 -0.4933
C 0.8910 -0.2232 -0.6076
C 0.0082 1.1958 1.2681
H -0.7454 -2.1955 -0.7811
H -2.0460 0.6256 3.0753
C -0.3267 0.3746 0.0280
SMILES: CO[C@@](O)(C[SiH3])c1ccco1

38
C13H22O2Si
Si 0.0089 -0.1749 -2.3192
H 0.6497 -3.1764 3.9727
C 1.1417 -1.4257 -1.5179
H -2.1393 -1.1395 -1.5377
H 2.1427 -1.0150 -1.3761
H -0.6259 2.4908 2.5130
H -0.8459 4.1573 1.9364
H 1.6847 0.6809 -3.9420
H 2.0313 -3.2842 2.8867
O -0.4772 2.8337 0.4650
C 0.8437 -1.5163 2.6212
H -2.3770 -0.1884 -3.0005
H -2.1391 2.9579 1.7086
C 1.0918 0.5583 1.3958
C -0.2240 0.4731 0.9401
H 2.6404 -0.3420 2.5666
H -2.0317 -0.6670 1.0124
C 0.6867 0.2452 -4.0121
H 1.0294 1.7546 -1.2067
H 2.0780 -2.1780 4.2527
H 0.0469 0.9608 -4.5311
H 1.2310 -2.3065 -2.1573
O -2.1169 1.3271 -0.1777
C 1.6165 -0.4225 2.2238
H 0.7735 -1.7489 -0.5440
C -0.0108 1.4565 -1.3658
C -1.0609 3.1133 1.7292
H -1.0960 -2.4136 2.4862
H 0.7583 -0.6486 -4.6340
C -0.4741 -1.5824 2.1787
C -0.7295 1.5290 -0.0237
H -2.4117 1.9426 -0.8543
H -0.4434 2.2333 -2.0078
C -1.0076 -0.5993 1.3475
C 1.4306 -2.5971 3.4841
H -1.6701 -1.8001 -3.1099
C -1.7051 -0.8916 -2.5056
H 1.7005 1.4036 1.1027
SMILES: CO[C@@](O)(C[Si](C)(C)C)c1ccc(C)cc1

32
C12H16N2O2
H 2.6458 -0.2298 -2.1712
C -1.2873 -2.6213 -0.6149
C 0.9849 0.1340 0.2355
C -2.7105 3.7845 2.6565
N 1.1621 -1.6323 -1.5418
O -0.5111 -1.6521 0.0820
H -0.6544 -3.3886 -1.0576
C 2.0673 -2.4484 -0.7516
C -0.1301 2.3830 0.3766
H -2.1911 1.2962 3.4529
C -1.0322 3.2712 0.9482
C 0.0429 1.0983 0.8953
H -1.9426 -3.0638 0.1292
H 1.7360 0.6836 -0.3317
H 1.4928 -0.4676 0.9873
H -1.8796 -2.1542 -1.3992
C -1.7759 2.8753 2.0589
H -1.1608 4.2642 0.5429
N -3.4651 4.5187 3.1393
H 2.8857 -1.8685 -0.3028
H -0.5921 -0.2799 2.4091
C -0.7097 0.7170 2.0097
H 1.5205 -2.9502 0.0421
H -1.0686 0.4848 -1.1433
H 2.3930 -1.6388 -3.2048
O -0.5177 -0.1182 -1.6523
H 2.5108 -3.2019 -1.4005
H 1.1921 -0.3437 -3.1893
H 0.4509 2.6915 -0.4826
C -1.6108 1.5940 2.5918
C 0.2714 -0.8268 -0.7374
C 1.8831 -0.9104 -2.5764
SMILES: CO[C@@](O)(Cc1ccc(C#N)cc1)N(C)C

29
C11H14F2O2
C -1.1333 1.6311 0.2946
F -2.7544 2.5933 1.7189
C 1.5181 -2.5545 -0.7492
H 0.4279 -2.6529 -2.5920
H 1.3264 3.1077 1.8546
H 2.6639 -3.5606 -2.2634
H 0.6817 3.4795 0.2434
O -0.1543 1.8749 1.2679
C 0.4659 -2.2254 -1.5982
C 0.5368 -1.1164 0.9403
H 0.5763 -0.6747 1.9262
C -1.5871 0.1857 0.5036
C 0.4234 3.1729 1.2560
H -1.8383 0.0686 1.5562
H 3.5617 -3.2198 -0.7826
F -3.3272 2.2450 -0.3583
C -2.3000 2.6119 0.4434
H -2.0167 3.6301 0.1833
H -2.4873 0.0256 -0.0863
H 2.3792 -4.5210 -0.8160
C -0.5214 -0.7906 0.0891
H -1.3579 -1.1237 -1.8570
H -0.1079 1.1207 -1.2483
C 2.5912 -3.5145 -1.1785
H -0.2450 3.9074 1.7087
C 1.5359 -1.9859 0.5264
H 2.3473 -2.2258 1.2018
O -0.6627 1.8691 -1.0002
C -0.5419 -1.3575 -1.1844
SMILES: CO[C@@](O)(Cc1ccc(C)cc1)C(F)F